Computed heats of reaction (gas phase, 298.15 K, ±3 kJ/mol)

reaction: ΔH (kJ/mol); ΔG (kJ/mol); log10 K
CC(=O)C(N)C(=O)OCBr + hydrogen chloride, Cl ⇌ CC(=O)C(N)C(=O)OCCl + hydrogen bromide, Br: 3; 3; -0.6
CC(=O)C(N)C(=O)OCBr + water, O ⇌ CC(=O)C(N)C(=O)O + OCBr: -11; -16; 2.8
CC(=O)C(N)C(=O)OCBr + methanol, CO ⇌ COC(C)(O)C(N)C(=O)OCBr: -43; 15; -2.7
CC(=O)C(N)C(=O)OCBr + water, O ⇌ CC(O)(O)C(N)C(=O)OCBr: -37; 17; -2.9